Tautomeric equilibria (calculated, gas phase, 298.15 K, ±1 kJ/mol):

{"tautomer_a": "C=C(O)CCl", "tautomer_b": "CC(O)=CCl", "delta_h_a_to_b_kj_per_mol": -19, "delta_g_a_to_b_kj_per_mol": -18, "b_at_equilibrium": ">99"}
{"tautomer_a": "C=C(O)CCl", "tautomer_b": "CC(=O)CCl", "delta_h_a_to_b_kj_per_mol": -44, "delta_g_a_to_b_kj_per_mol": -47, "b_at_equilibrium": ">99"}
{"tautomer_a": "C=C(O)CF", "tautomer_b": "CC(=O)CF", "delta_h_a_to_b_kj_per_mol": -48, "delta_g_a_to_b_kj_per_mol": -51, "b_at_equilibrium": ">99"}
{"tautomer_a": "C=C(O)CF", "tautomer_b": "CC(O)=CF", "delta_h_a_to_b_kj_per_mol": -10, "delta_g_a_to_b_kj_per_mol": -10, "b_at_equilibrium": 98}